A relaxed molecule, calculated positions (Å). Atoms in the order of the SMILES, hydrogens last

CC(=O)C=C=CCC=O

C1: at (-1.611, 1.530, -0.899)
C2: at (-2.444, 0.593, -0.067)
O3: at (-3.603, 0.830, 0.214)
C4: at (-1.812, -0.660, 0.424)
C5: at (-0.562, -0.972, 0.174)
C6: at (0.690, -1.243, -0.076)
C7: at (1.814, -0.819, 0.821)
C8: at (2.883, -0.039, 0.099)
O9: at (2.869, 0.202, -1.082)
H10: at (-1.215, 1.013, -1.771)
H11: at (-2.223, 2.372, -1.206)
H12: at (-0.757, 1.884, -0.323)
H13: at (-2.448, -1.313, 1.008)
H14: at (0.944, -1.786, -0.978)
H15: at (1.451, -0.213, 1.653)
H16: at (2.305, -1.687, 1.272)
H17: at (3.717, 0.306, 0.736)

Bonds of each atom but hydrogen, with their lengths:
C1: C2 1.505, H10 1.088, H11 1.085, H12 1.089
C2: C1 1.505, O3 1.216, C4 1.487
O3: C2 1.216
C4: C2 1.487, C5 1.312, H13 1.083
C5: C4 1.312, C6 1.305
C6: C5 1.305, C7 1.499, H14 1.083
C7: C6 1.499, C8 1.507, H15 1.091, H16 1.094
C8: C7 1.507, O9 1.205, H17 1.105
O9: C8 1.205

Double bonds: C2=O3, C4=C5, C5=C6, C8=O9

Angles: C1–C2–O3 122°, C1–C2–C4 118°, O3–C2–C4 120°, C2–C4–C5 123°, C4–C5–C6 178°, C5–C6–C7 123°, C6–C7–C8 113°, C7–C8–O9 124°